Conformers of CC(=O)N[C@H]1CCC[C@H](S(C)(=O)=O)C1 (calculated, gas phase, atoms numbered as in the SMILES, hydrogens last, ±0.004 eV)

conformer	shape	energy above the lowest (eV)
1	C1-C2-N4-C5 -176°; C2-N4-C5-C6 165°; C8-C9-S10-C11 -169°; N4 on C5 equatorial; S10 on C9 axial	0.000
2	C1-C2-N4-C5 -180°; C2-N4-C5-C6 -64°; C8-C9-S10-C11 162°; N4 on C5 equatorial; S10 on C9 axial	0.085
3	C1-C2-N4-C5 179°; C2-N4-C5-C6 153°; C8-C9-S10-C11 -88°; N4 on C5 equatorial; S10 on C9 axial	0.123
4	C1-C2-N4-C5 -179°; C2-N4-C5-C6 74°; C8-C9-S10-C11 66°; N4 on C5 equatorial; S10 on C9 axial	0.126
5	C1-C2-N4-C5 -176°; C2-N4-C5-C6 83°; C8-C9-S10-C11 170°; N4 on C5 equatorial; S10 on C9 axial	0.132